# Acidities (calculated, gas phase, 298.15 K, machine-learned potential, ±1.9 kJ/mol)

## CN(C)C(O)C(O)C=O

ion formed: atom, deprotonation enthalpy (kJ/mol)
CN(C)C([O-])C(O)C=O: O, 1465.7
CN(C)C(O)[C-](O)C=O: C, 1467.4
CN(C)C(O)C([O-])C=O: O, 1480.2

## CCOC1CC1CO

CCOC1CC1C[O-]: O, 1560.4

## OC1CN(O)CCO1

[O-]C1CN(O)CCO1: O, 1499.1
[O-]N1CCOC(O)C1: O, 1525.7

## [SiH3]c1ccc(S)s1

[SiH3]c1ccc([S-])s1: S, 1380.5

## CN(C)c1cnn[nH]1

CN(C)c1cnn[n-]1: N, 1427.2

## CC#CC(C)(O)C#N

CC#CC(C)([O-])C#N: O, 1477.2